Molecules relaxed and distorted: calculated positions (Å); atoms in the order of the SMILES, hydrogens last

FC(F)(F)/C=C/[C@H]1C[C@H]1[C@H]1CO1

8723 meV higher:
atom x y z
F1 0.484 -2.500 3.384
C2 1.216 -2.248 2.367
F3 1.855 -3.396 2.030
F4 1.876 -1.331 2.773
C5 0.051 -1.777 1.292
C6 0.032 -0.679 0.915
C7 -1.157 -0.369 -0.237
C8 -1.346 1.077 -0.250
C9 -0.798 0.524 -1.630
C10 0.515 0.948 -1.476
C11 0.626 2.455 -1.779
O12 1.138 1.721 -0.458
H13 -0.718 -2.684 1.137
H14 0.728 0.060 0.943
H15 -1.821 -1.157 -0.545
H16 -2.694 1.288 -0.552
H17 -1.086 1.938 0.381
H18 -1.428 0.229 -2.363
H19 1.290 0.294 -2.131
H20 1.555 2.761 -2.396
H21 0.210 3.295 -1.805

Relaxed:
atom x y z
F1 0.579 -2.576 3.542
C2 1.085 -2.227 2.349
F3 1.807 -3.276 1.924
F4 1.938 -1.221 2.559
C5 0.008 -1.888 1.382
C6 -0.084 -0.699 0.787
C7 -1.145 -0.368 -0.173
C8 -1.648 1.056 -0.266
C9 -0.833 0.495 -1.381
C10 0.552 0.988 -1.621
C11 0.825 2.411 -1.816
O12 1.149 1.766 -0.582
H13 -0.696 -2.687 1.195
H14 0.647 0.068 1.006
H15 -1.878 -1.147 -0.336
H16 -2.705 1.204 -0.422
H17 -1.159 1.776 0.374
H18 -1.358 0.216 -2.286
H19 1.236 0.277 -2.072
H20 1.679 2.720 -2.404
H21 0.000 3.110 -1.756

CC[C@H]1N[C@@H]1NC(C)=O

Relaxed:
atom x y z
C1 0.127 2.783 0.078
C2 0.250 1.957 1.353
C3 0.672 0.550 1.042
N4 0.451 -0.541 2.014
C5 -0.355 -0.480 0.803
N6 -0.126 -1.570 -0.083
C7 -0.522 -1.509 -1.380
C8 -0.176 -2.706 -2.230
O9 -1.122 -0.544 -1.822
H10 1.091 2.854 -0.428
H11 -0.212 3.794 0.295
H12 -0.576 2.318 -0.611
H13 0.969 2.415 2.035
H14 -0.709 1.928 1.876
H15 1.603 0.439 0.499
H16 -0.086 -0.199 2.802
H17 -1.392 -0.175 0.873
H18 0.409 -2.345 0.267
H19 0.483 -2.380 -3.033
H20 0.310 -3.500 -1.669
H21 -1.088 -3.087 -2.682

10624 meV higher:
atom x y z
C1 -0.053 2.602 -0.009
C2 0.204 2.027 1.184
C3 0.550 0.619 0.965
N4 0.549 -0.537 2.003
C5 -0.353 -0.559 0.770
N6 -0.090 -1.691 -0.148
C7 -0.302 -1.233 -1.400
C8 -0.158 -2.777 -2.223
O9 -1.272 -0.641 -1.899
H10 1.164 2.966 -0.496
H11 -0.275 3.836 0.215
H12 -0.605 2.254 -0.668
H13 0.925 2.293 2.095
H14 -0.755 1.976 2.008
H15 1.676 0.392 0.518
H16 -0.347 -0.165 2.861
H17 -1.547 -0.090 0.977
H18 0.448 -2.291 0.314
H19 0.200 -2.322 -2.987
H20 0.170 -3.537 -1.526
H21 -0.855 -2.978 -2.797